Reaction energies (computed, isolated molecules, 298.15 K, ±0.03 eV)

reaction: reaction enthalpy (eV)
c1noc2c1CCC2 + nitric acid (O[N+](=O)[O-]) → O=[N+]([O-])c1noc2c1CCC2 + water (O): -0.988
c1noc2c1CCC2 + chlorine (ClCl) → Clc1noc2c1CCC2 + hydrogen chloride (Cl): -1.162
c1noc2c1CCC2 + chlorine (ClCl) → ClC1CCc2oncc21 + hydrogen chloride (Cl): -1.311
c1noc2c1CCC2 + chlorine (ClCl) → ClC1Cc2cnoc2C1 + hydrogen chloride (Cl): -1.279
c1ccc(-c2ccnc(C3CC3)c2)cc1 + chlorine (ClCl) → Clc1ccccc1-c1ccnc(C2CC2)c1 + hydrogen chloride (Cl): -1.188
c1ccc(-c2ccnc(C3CC3)c2)cc1 + nitric acid (O[N+](=O)[O-]) → O=[N+]([O-])c1ccc(-c2ccnc(C3CC3)c2)cc1 + water (O): -1.310
c1ccc(-c2ccnc(C3CC3)c2)cc1 + chlorine (ClCl) → ClC1(c2cc(-c3ccccc3)ccn2)CC1 + hydrogen chloride (Cl): -1.233
c1ccc(-c2ccnc(C3CC3)c2)cc1 + hydrogen ([H][H]) → CCCc1cc(-c2ccccc2)ccn1: -1.483
c1ccc(-c2ccnc(C3CC3)c2)cc1 + nitric acid (O[N+](=O)[O-]) → O=[N+]([O-])c1cccc(-c2ccnc(C3CC3)c2)c1 + water (O): -1.233
c1ccc(-c2ccnc(C3CC3)c2)cc1 + chlorine (ClCl) → Clc1c(-c2ccccc2)ccnc1C1CC1 + hydrogen chloride (Cl): -1.140
c1ccc(-c2ccnc(C3CC3)c2)cc1 + hydrogen ([H][H]) → CC(C)c1cc(-c2ccccc2)ccn1: -1.539
c1ccc(-c2ccnc(C3CC3)c2)cc1 + chlorine (ClCl) → ClC1CC1c1cc(-c2ccccc2)ccn1 + hydrogen chloride (Cl): -1.237
NCC1CCC(=O)O1 + chlorine (ClCl) → NCC1(Cl)CCC(=O)O1 + hydrogen chloride (Cl): -1.440
NCC1CCC(=O)O1 + methane (C) → CC1CCC(=O)O1 + methylamine (CN): 0.226
NCC1CCC(=O)O1 + chlorine (ClCl) → NC(Cl)C1CCC(=O)O1 + hydrogen chloride (Cl): -1.495